## Computed isomers (gas phase, 298.15 K, ±0.2 kcal/mol)

### C9H11FO

isomer: ΔH relative to the lowest isomer listed (kcal/mol)
CC(=O)/C=C/C=C\C=C\CF: 1.4
CC(=O)/C=C/C=C\C=C/CF: 3.7
CC(=O)/C=C/C=C/C=C/CF: 0.0
CC(=O)/C=C/C=C/C=C\CF: 1.8

### C12H17N

N[C@H]1CC[C@H](Cc2ccccc2)C1: 0.0
N[C@H]1CC[C@@H](Cc2ccccc2)C1: 0.0

### C14H30N2O3S2Si2

CC(=O)[C@]12CCN([Si](C)(C)C)[C@]1([Si](C)(C)C)C[C@H](S(N)(=O)=O)S2: 14.2
CC(=O)[C@]12CCN([Si](C)(C)C)[C@]1([Si](C)(C)C)C[C@@H](S(N)(=O)=O)S2: 17.3
CC(=O)[C@]12CCN([Si](C)(C)C)[C@@]1([Si](C)(C)C)C[C@@H](S(N)(=O)=O)S2: 3.4
CC(=O)[C@]12CCN([Si](C)(C)C)[C@@]1([Si](C)(C)C)C[C@H](S(N)(=O)=O)S2: 0.0

### C13H20BN3O4S

C#C[C@H](N[C@@H](S)CB(O)O)c1cc([C@@H](C)CC(=O)OC)[nH]n1: 0.0
C#C[C@H](N[C@@H](S)CB(O)O)c1cc([C@H](C)CC(=O)OC)[nH]n1: 3.8
C#C[C@H](N[C@H](S)CB(O)O)c1cc([C@H](C)CC(=O)OC)[nH]n1: 4.7
C#C[C@H](N[C@H](S)CB(O)O)c1cc([C@@H](C)CC(=O)OC)[nH]n1: 0.6

### C11H12O2

COCC(=O)/C=C\c1ccccc1: 5.5
COCC(=O)/C=C/c1ccccc1: 0.0

### C13H26N2O3

CC[C@H]([C@@H]1NCCO1)[C@](C)(CC(=O)O)CN(C)C: 0.0
CC[C@H]([C@H]1NCCO1)[C@](C)(CC(=O)O)CN(C)C: 1.9
CC[C@H]([C@@H]1NCCO1)[C@@](C)(CC(=O)O)CN(C)C: 3.1
CC[C@H]([C@H]1NCCO1)[C@@](C)(CC(=O)O)CN(C)C: 0.3

### C13H13NO

COc1c[nH]c(/C=C/c2ccccc2)c1: 0.0
COc1c[nH]c(/C=C\c2ccccc2)c1: 1.5

### C11H14N2O2

CN(C)/C=C\Cc1ccc([N+](=O)[O-])cc1: 4.1
CN(C)/C=C/Cc1ccc([N+](=O)[O-])cc1: 0.0